**Proton affinities of C#Cc1cc2cccc(C(=O)O)c2[nH]1 (computed, isolated molecules, 298.15 K, machine-learned potential, ±0.6 kcal/mol)**

| ion formed | atom | proton affinity (kcal/mol) |
| --- | --- | --- |
| C#Cc1cc2cccc(C(O)=[OH+])c2[nH]1 | O | 199.8 |